Calculated proton affinities (isolated molecules, 298.15 K, ±2 kJ/mol)

N#CCOC(=O)CN:

ion formed,atom,proton affinity (kJ/mol)
N#CCOC(=O)C[NH3+],N,875.2
[NH+]#CCOC(=O)CN,N,778.0

N#CCOC(=O)CO:

ion formed,atom,proton affinity (kJ/mol)
N#CCOC(=[OH+])CO,O,788.5
[NH+]#CCOC(=O)CO,N,764.9
N#CCOC(=O)C[OH2+],O,756.0
N#CC[OH+]C(=O)CO,O,706.4

NC(=O)CC(=O)OCO:

ion formed,atom,proton affinity (kJ/mol)
NC(=[OH+])CC(=O)OCO,O,889.9

NC(=O)CC(=O)OCS:

ion formed,atom,proton affinity (kJ/mol)
NC(=[OH+])CC(=O)OCS,O,892.4
NC(=O)CC(=O)OC[SH2+],S,781.0

NC(=O)COC(=O)CS:

ion formed,atom,proton affinity (kJ/mol)
NC(=[OH+])COC(=O)CS,O,876.3
NC(=O)COC(=O)C[SH2+],S,764.7

NCC(=O)OCBr:

ion formed,atom,proton affinity (kJ/mol)
NCC(=[OH+])OCBr,O,846.9

NCC(=O)OCC(=O)O:

ion formed,atom,proton affinity (kJ/mol)
[NH3+]CC(=O)OCC(=O)O,N,910.3
NCC(=[OH+])OCC(=O)O,O,867.7

NCC(=O)OCCO:

ion formed,atom,proton affinity (kJ/mol)
[NH3+]CC(=O)OCCO,N,913.0
NCC(=[OH+])OCCO,O,885.7